Relaxed molecules, calculated positions (Å). Atoms in no particular order

atom x y z
O1 3.428 -0.234 1.525
C2 -1.113 -0.221 -0.272
C3 -0.231 -0.124 0.805
H4 -0.642 -0.117 1.806
C5 -0.608 -0.244 -1.571
H6 3.182 1.796 0.949
C7 2.056 0.088 1.753
H8 -1.275 -0.323 -2.417
H9 1.666 -0.275 2.698
H10 2.706 -0.037 -0.866
H11 -3.445 0.411 -1.812
C12 -2.578 -0.307 0.015
O13 -2.985 -0.269 1.160
C14 3.090 1.127 1.796
C15 1.139 -0.042 0.594
H16 -3.304 -1.340 -1.722
C17 0.765 -0.171 -1.786
H18 3.432 1.504 2.751
C19 1.636 -0.072 -0.711
H20 1.154 -0.199 -2.793
H21 -4.543 -0.506 -0.756
C22 -3.532 -0.445 -1.143

Bonds of each atom but hydrogen, with their lengths:
O1: C7 1.428, C14 1.428
C2: C3 1.395, C5 1.394, C12 1.495
C3: C2 1.395, H4 1.082, C15 1.389
C5: C2 1.394, H8 1.080, C17 1.392
C7: O1 1.428, H9 1.085, C14 1.466, C15 1.484
C12: C2 1.495, O13 1.216, C22 1.507
O13: C12 1.216
C14: O1 1.428, H6 1.083, C7 1.466, H18 1.082
C15: C3 1.389, C7 1.484, C19 1.397
C17: C5 1.392, C19 1.387, H20 1.080
C19: H10 1.082, C15 1.397, C17 1.387
C22: H11 1.090, C12 1.507, H16 1.090, H21 1.084

Double bond: C12=O13
Aromatic bonds: C2:C3, C2:C5, C3:C15, C5:C17, C15:C19, C17:C19

SMILES: CC(=O)c1cccc([C@@H]2CO2)c1

Atoms in the order of the SMILES: C22, C12, O13, C2, C5, C17, C19, C15, C7, C14, O1, C3

atom x y z
Br1 0.197 2.193 1.148
H2 -0.506 -1.211 -0.447
H3 2.566 0.822 0.263
C4 -1.970 -0.658 0.956
O5 0.490 -0.219 -2.418
F6 -2.176 0.122 2.020
H7 2.060 -0.831 -0.250
S8 0.940 0.858 -1.507
C9 -0.585 -0.501 0.381
C10 -0.321 0.880 -0.175
H11 -1.200 1.281 -0.673
F12 -2.173 -1.921 1.342
H13 3.144 0.132 -1.277
H14 0.131 -0.768 1.155
C15 2.315 0.175 -0.574
F16 -2.911 -0.355 0.054

Bonds of each atom but hydrogen, with their lengths:
Br1: C10 1.935
C4: F6 1.335, C9 1.508, F12 1.336, F16 1.338
O5: S8 1.481
F6: C4 1.335
S8: O5 1.481, C10 1.834, C15 1.797
C9: H2 1.094, C4 1.508, C10 1.512, H14 1.088
C10: Br1 1.935, S8 1.834, C9 1.512, H11 1.087
F12: C4 1.336
C15: H3 1.087, H7 1.087, S8 1.797, H13 1.088
F16: C4 1.338

Double bond: O5=S8

SMILES: C[S@@](=O)[C@H](Br)CC(F)(F)F

Atoms in the order of the SMILES: C15, S8, O5, C10, Br1, C9, C4, F12, F16, F6

atom x y z
C1 -0.119 0.738 -0.525
B2 -0.250 -1.183 1.222
H3 1.132 -2.578 1.401
N4 -0.786 1.974 -1.038
C5 1.125 0.393 -1.265
H6 0.906 0.236 -2.319
O7 -0.240 2.533 -1.980
C8 -0.713 0.119 0.497
O9 -1.107 -1.642 2.179
H10 1.843 1.208 -1.207
H11 -1.628 0.577 0.851
H12 1.557 -0.506 -0.841
H13 -0.836 -2.441 2.633
O14 0.931 -1.787 0.900
O15 -1.816 2.357 -0.509

Bonds of each atom but hydrogen, with their lengths:
C1: N4 1.495, C5 1.488, C8 1.334
B2: C8 1.561, O9 1.364, O14 1.365
N4: C1 1.495, O7 1.224, O15 1.220
C5: C1 1.488, H6 1.088, H10 1.088, H12 1.084
O7: N4 1.224
C8: C1 1.334, B2 1.561, H11 1.083
O9: B2 1.364, H13 0.958
O14: B2 1.365, H3 0.958
O15: N4 1.220

Double bonds: C1=C8, N4=O15

SMILES: C/C(=C\B(O)O)[N+](=O)[O-]

Atoms in the order of the SMILES: C5, C1, C8, B2, O9, O14, N4, O15, O7

atom x y z
O1 1.529 -1.606 1.185
H2 -2.130 -1.923 -1.251
H3 3.347 -0.001 3.144
H4 -0.649 -0.822 0.460
H5 0.974 1.367 1.975
H6 -3.201 -1.463 -3.618
C7 -2.064 -0.984 -1.779
H8 2.459 1.281 1.066
H9 1.765 -0.182 3.881
C10 1.795 -0.588 1.788
C11 1.499 0.782 1.217
C12 -2.407 0.537 -3.488
H13 1.251 0.137 -0.815
C14 -1.401 0.102 -1.273
H15 0.658 1.764 -0.494
S16 -1.486 1.436 -2.358
H17 -2.723 0.995 -4.409
Br18 -1.746 1.225 1.319
C19 -2.641 -0.735 -3.053
H20 2.687 -1.635 3.423
C21 -0.680 0.170 0.020
C22 0.721 0.754 -0.086
C23 2.445 -0.613 3.146

Bonds of each atom but hydrogen, with their lengths:
O1: C10 1.213
C7: H2 1.079, C14 1.369, C19 1.421
C10: O1 1.213, C11 1.513, C23 1.506
C11: H5 1.092, H8 1.092, C10 1.513, C22 1.518
C12: S16 1.713, H17 1.076, C19 1.365
C14: C7 1.369, S16 1.722, C21 1.482
S16: C12 1.713, C14 1.722
Br18: C21 1.984
C19: H6 1.078, C7 1.421, C12 1.365
C21: H4 1.086, C14 1.482, Br18 1.984, C22 1.522
C22: C11 1.518, H13 1.092, H15 1.091, C21 1.522
C23: H3 1.090, H9 1.090, C10 1.506, H20 1.086

Double bond: O1=C10
Aromatic bonds: C7:C14, C7:C19, C12:S16, C12:C19, C14:S16

SMILES: CC(=O)CC[C@@H](Br)c1cccs1

Atoms in the order of the SMILES: C23, C10, O1, C11, C22, C21, Br18, C14, C7, C19, C12, S16